**Calculated enthalpies of homolysis (isolated molecules, 298.15 K, ±0.6 kcal/mol)**

NC(=O)CNC(=O)NCC(F)(F)F

| bond | radicals formed | enthalpy of homolysis (kcal/mol) |
| --- | --- | --- |
| C-C | N[C]=O + [CH2]NC(=O)NCC(F)(F)F | 82.9 |
| C-H | NC(=O)[CH]NC(=O)NCC(F)(F)F + [H] (hydrogen atom) | 84.4 |
| C-N | [CH2]C(N)=O + [NH]C(=O)NCC(F)(F)F | 90.0 |
| C-N | [NH]C(=O)NCC(N)=O + [CH2]C(F)(F)F | 92.2 |
| C-C | [CH2]NC(=O)NCC(N)=O + F[C](F)F | 92.8 |
| C-H | NC(=O)CNC(=O)N[CH]C(F)(F)F + [H] (hydrogen atom) | 94.4 |
| C-N | [NH]CC(N)=O + O=[C]NCC(F)(F)F | 94.9 |
| C-N | NC(=O)CN[C]=O + [NH]CC(F)(F)F | 96.0 |
| C-N | [NH2] (amino radical) + O=[C]CNC(=O)NCC(F)(F)F | 101.9 |
| N-H | NC(=O)C[N]C(=O)NCC(F)(F)F + [H] (hydrogen atom) | 103.3 |
| N-H | NC(=O)CNC(=O)[N]CC(F)(F)F + [H] (hydrogen atom) | 103.4 |
| N-H | [NH]C(=O)CNC(=O)NCC(F)(F)F + [H] (hydrogen atom) | 113.5 |
| C-F | NC(=O)CNC(=O)NC[C](F)F + [F] (fluorine atom) | 128.1 |

NC(=O)CNC(=O)NCC1CC1

| bond | radicals formed | enthalpy of homolysis (kcal/mol) |
| --- | --- | --- |
| C-C | N[C]=O + [CH2]NC(=O)NCC1CC1 | 83.2 |
| C-H | NC(=O)[CH]NC(=O)NCC1CC1 + [H] (hydrogen atom) | 84.5 |
| C-N | [NH]C(=O)NCC(N)=O + [CH2]C1CC1 | 89.2 |
| C-N | [CH2]C(N)=O + [NH]C(=O)NCC1CC1 | 89.2 |
| C-C | [CH2]NC(=O)NCC(N)=O + [CH]1CC1 | 93.1 |
| C-H | NC(=O)CNC(=O)N[CH]C1CC1 + [H] (hydrogen atom) | 93.3 |
| C-N | [NH]CC(N)=O + O=[C]NCC1CC1 | 93.8 |
| C-N | NC(=O)CN[C]=O + [NH]CC1CC1 | 95.8 |
| C-N | [NH2] (amino radical) + O=[C]CNC(=O)NCC1CC1 | 102.2 |
| N-H | NC(=O)C[N]C(=O)NCC1CC1 + [H] (hydrogen atom) | 102.4 |
| N-H | NC(=O)CNC(=O)[N]CC1CC1 + [H] (hydrogen atom) | 103.3 |
| C-H | NC(=O)CNC(=O)NC[C]1CC1 + [H] (hydrogen atom) | 107.4 |
| C-H | NC(=O)CNC(=O)NCC1[CH]C1 + [H] (hydrogen atom) | 109.2 |
| N-H | [NH]C(=O)CNC(=O)NCC1CC1 + [H] (hydrogen atom) | 114.4 |